Isomers (calculated, gas phase, 298.15 K):

C15H13ClOS (±1.2 kJ/mol)

| isomer | relative enthalpy (kJ/mol) |
| --- | --- |
| C[S@@](=O)/C=C\c1cccc(-c2ccc(Cl)cc2)c1 | 12.1 |
| C[S@@](=O)/C=C/c1cccc(-c2ccc(Cl)cc2)c1 | 0.0 |

C12H11ClO2 (±1 kJ/mol)

| isomer | relative enthalpy (kJ/mol) |
| --- | --- |
| O=C(O)/C(=C/c1ccc(Cl)cc1)C1CC1 | 0.0 |
| O=C(O)/C(=C\c1ccc(Cl)cc1)C1CC1 | 13.4 |

C10H9NO2S (±3 kJ/mol)

| isomer | relative enthalpy (kJ/mol) |
| --- | --- |
| C[S@@](=O)c1cc(-c2ccccc2)no1 | 268.2 |
| N#CCC(=O)/C=C/[C@@H](O)c1cccs1 | 168.9 |
| C=C[C@@H](C#N)OC(=O)Cc1cccs1 | 151.9 |
| CS(=O)(=O)c1ccc2cccnc2c1 | 62.1 |
| CC(=O)Nc1ccc(-c2cccs2)o1 | 65.1 |
| CS(=O)(=O)c1cccc(/C=C\C#N)c1 | 141.5 |
| N#Cc1ccc(CC(=O)OCS)cc1 | 43.6 |
| O=[N+]([O-])c1ccc(/C=C/C=C/S)cc1 | 377.0 |
| N#CCC(=S)OCOc1ccccc1 | 155.7 |
| COC(=O)c1ccc2c(S)c[nH]c2c1 | 0.0 |
| CS(=O)(=O)c1ccc2ncccc2c1 | 60.1 |
| CS(=O)(=O)c1ccc2ccccc2n1 | 63.0 |

C13H13F3O2 (±1.2 kJ/mol)

| isomer | relative enthalpy (kJ/mol) |
| --- | --- |
| O=C[C@@H](/C=C\c1ccc(C(F)(F)F)cc1)CCO | 5.2 |
| O=C[C@@H](/C=C/c1ccc(C(F)(F)F)cc1)CCO | 0.0 |

C15H26N2O6S (±1.4 kJ/mol)

| isomer | relative enthalpy (kJ/mol) |
| --- | --- |
| CCO[C@@H]1[C@@H]2CCOC[C@H]2[C@](NC(C)=O)(S(C)(=O)=O)[C@@H]1NC(C)=O | 13.3 |
| CCO[C@@H]1[C@H]2CCOC[C@@H]2[C@@](NC(C)=O)(S(C)(=O)=O)[C@@H]1NC(C)=O | 8.3 |
| CCO[C@@H]1[C@@H]2CCOC[C@H]2[C@](NC(C)=O)(S(C)(=O)=O)[C@H]1NC(C)=O | 5.4 |
| CCO[C@@H]1[C@@H]2CCOC[C@@H]2[C@@](NC(C)=O)(S(C)(=O)=O)[C@H]1NC(C)=O | 0.0 |

C16H30ClNO2 (±1.3 kJ/mol)

| isomer | relative enthalpy (kJ/mol) |
| --- | --- |
| CCO[C@@H]1CC[C@@H]2CCC[C@@H]2[C@@](Cl)(O[C@@H](C)N(C)C)C1 | 10.4 |
| CCO[C@@H]1CC[C@@H]2CCC[C@@H]2[C@@](Cl)(O[C@H](C)N(C)C)C1 | 17.6 |
| CCO[C@@H]1CC[C@@H]2CCC[C@H]2[C@@](Cl)(O[C@H](C)N(C)C)C1 | 0.0 |
| CCO[C@@H]1CC[C@H]2CCC[C@@H]2[C@@](Cl)(O[C@H](C)N(C)C)C1 | 11.2 |

C13H22N4O3 (±1.3 kJ/mol)

| isomer | relative enthalpy (kJ/mol) |
| --- | --- |
| CN(C)[C@@H]1C[C@H]([N+](=O)[O-])[C@H](CCCc2cnoc2)CN1 | 8.5 |
| CN(C)[C@@H]1C[C@H]([N+](=O)[O-])[C@@H](CCCc2cnoc2)CN1 | 0.0 |
| CN(C)[C@@H]1C[C@@H]([N+](=O)[O-])[C@@H](CCCc2cnoc2)CN1 | 10.0 |
| CN(C)[C@@H]1C[C@@H]([N+](=O)[O-])[C@H](CCCc2cnoc2)CN1 | 3.1 |

C7H12ClF (±0.8 kJ/mol)

| isomer | relative enthalpy (kJ/mol) |
| --- | --- |
| FC[C@@H]1CC[C@@H](CCl)C1 | 0.0 |
| FC[C@@H]1CC[C@H](CCl)C1 | 1.0 |